**Conformers (computed, gas phase, atoms numbered as in the SMILES, hydrogens last, ±0.1 kcal/mol)**

**N#CCC(=O)OCCl**

{"conformer": "1", "shape": "C2-C3-C4-O5 139°; C3-C4-O6-C7 -176°; C4-O6-C7-Cl8 84°", "delta_e_kcal_per_mol": 0.00}
{"conformer": "2", "shape": "C2-C3-C4-O5 -1°; C3-C4-O6-C7 180°; C4-O6-C7-Cl8 -179°", "delta_e_kcal_per_mol": 1.73}
{"conformer": "3", "shape": "C2-C3-C4-O5 127°; C3-C4-O6-C7 -179°; C4-O6-C7-Cl8 157°", "delta_e_kcal_per_mol": 2.15}

**C=C([C@@H]1[C@@H](C)[C@@](OC)(N(COCC)c2ncn[nH]2)[C@H]1N)S(N)(=O)=O**

{"conformer": "1", "shape": "C1-C2-C3-C4 2°; C4-C6-O7-C8 74°; C4-C6-N9-C10 -14°; C6-N9-C10-O11 76°; N9-C10-O11-C12 75°; hydrogen bond N18-H···O7 2.18 Å", "delta_e_kcal_per_mol": 0.00}
{"conformer": "2", "shape": "C1-C2-C3-C4 -9°; C4-C6-O7-C8 -168°; C4-C6-N9-C10 94°; C6-N9-C10-O11 -63°; N9-C10-O11-C12 178°; hydrogen bond N18-H···O7 2.10 Å", "delta_e_kcal_per_mol": 0.80}
{"conformer": "3", "shape": "C1-C2-C3-C4 -149°; C4-C6-O7-C8 -164°; C4-C6-N9-C10 106°; C6-N9-C10-O11 82°; N9-C10-O11-C12 174°; hydrogen bond N18-H···O7 2.08 Å; hydrogen bond N20-H···O11 2.06 Å", "delta_e_kcal_per_mol": 1.29}
{"conformer": "4", "shape": "C1-C2-C3-C4 128°; C4-C6-O7-C8 59°; C4-C6-N9-C10 -161°; C6-N9-C10-O11 117°; N9-C10-O11-C12 -179°", "delta_e_kcal_per_mol": 3.52}
{"conformer": "5", "shape": "C1-C2-C3-C4 -18°; C4-C6-O7-C8 -171°; C4-C6-N9-C10 -58°; C6-N9-C10-O11 133°; N9-C10-O11-C12 136°; hydrogen bond N18-H···N20 1.89 Å", "delta_e_kcal_per_mol": 4.09}

**C=C([C@@H]1[C@@H](C)[C@](OC)(N(COCC)c2ncn[nH]2)[C@@H]1N)S(N)(=O)=O**

{"conformer": "1", "shape": "C1-C2-C3-C4 3°; C4-C6-O7-C8 172°; C4-C6-N9-C10 52°; C6-N9-C10-O11 -133°; N9-C10-O11-C12 65°; hydrogen bond N18-H···O11 2.17 Å; hydrogen bond N20-H···N15 2.24 Å", "delta_e_kcal_per_mol": 0.00}
{"conformer": "2", "shape": "C1-C2-C3-C4 -11°; C4-C6-O7-C8 171°; C4-C6-N9-C10 49°; C6-N9-C10-O11 84°; N9-C10-O11-C12 -163°; hydrogen bond N18-H···O11 2.21 Å; hydrogen bond N20-H···N15 2.08 Å; hydrogen bond N22-H···N20 2.03 Å", "delta_e_kcal_per_mol": 1.82}
{"conformer": "3", "shape": "C1-C2-C3-C4 -161°; C4-C6-O7-C8 -85°; C4-C6-N9-C10 -4°; C6-N9-C10-O11 72°; N9-C10-O11-C12 78°; hydrogen bond N18-H···O7 2.18 Å; hydrogen bond N20-H···O23 2.14 Å", "delta_e_kcal_per_mol": 2.37}
{"conformer": "4", "shape": "C1-C2-C3-C4 -11°; C4-C6-O7-C8 -87°; C4-C6-N9-C10 16°; C6-N9-C10-O11 66°; N9-C10-O11-C12 -173°; hydrogen bond N18-H···O7 2.19 Å; hydrogen bond N22-H···N20 2.07 Å", "delta_e_kcal_per_mol": 2.39}
{"conformer": "5", "shape": "C1-C2-C3-C4 136°; C4-C6-O7-C8 170°; C4-C6-N9-C10 36°; C6-N9-C10-O11 104°; N9-C10-O11-C12 -80°; hydrogen bond N18-H···O11 2.15 Å; hydrogen bond N20-H···N15 2.13 Å", "delta_e_kcal_per_mol": 4.30}

**C=C([C@@H]1[C@@H](C)[C@](OC)(N(COCC)c2ncn[nH]2)[C@H]1N)S(N)(=O)=O**

{"conformer": "1", "shape": "C1-C2-C3-C4 5°; C4-C6-O7-C8 -85°; C4-C6-N9-C10 -162°; C6-N9-C10-O11 139°; N9-C10-O11-C12 -65°; hydrogen bond N18-H···O11 2.15 Å; hydrogen bond N22-H···N20 2.06 Å", "delta_e_kcal_per_mol": 0.00}
{"conformer": "2", "shape": "C1-C2-C3-C4 -20°; C4-C6-O7-C8 -93°; C4-C6-N9-C10 29°; C6-N9-C10-O11 77°; N9-C10-O11-C12 158°; hydrogen bond N18-H···N20 1.93 Å", "delta_e_kcal_per_mol": 1.83}
{"conformer": "3", "shape": "C1-C2-C3-C4 -12°; C4-C6-O7-C8 173°; C4-C6-N9-C10 34°; C6-N9-C10-O11 112°; N9-C10-O11-C12 -77°; hydrogen bond N18-H···O11 2.22 Å; hydrogen bond N20-H···N15 2.18 Å; hydrogen bond N20-H···O23 2.19 Å", "delta_e_kcal_per_mol": 2.73}
{"conformer": "4", "shape": "C1-C2-C3-C4 -157°; C4-C6-O7-C8 -85°; C4-C6-N9-C10 -171°; C6-N9-C10-O11 73°; N9-C10-O11-C12 67°; hydrogen bond N18-H···O23 2.13 Å", "delta_e_kcal_per_mol": 4.83}
{"conformer": "5", "shape": "C1-C2-C3-C4 -155°; C4-C6-O7-C8 -86°; C4-C6-N9-C10 13°; C6-N9-C10-O11 69°; N9-C10-O11-C12 -177°; hydrogen bond N18-H···O7 2.20 Å", "delta_e_kcal_per_mol": 4.86}

**CS[C@@H]1N[C@@H]1c1ccc(F)cc1**

{"conformer": "1", "shape": "C1-S2-C3-N4 146°; N4-C5-C6-C7 173°", "delta_e_kcal_per_mol": 0.00}
{"conformer": "2", "shape": "C1-S2-C3-N4 -74°; N4-C5-C6-C7 176°", "delta_e_kcal_per_mol": 0.29}
{"conformer": "3", "shape": "C1-S2-C3-N4 -86°; N4-C5-C6-C7 38°", "delta_e_kcal_per_mol": 1.08}
{"conformer": "4", "shape": "C1-S2-C3-N4 23°; N4-C5-C6-C7 39°", "delta_e_kcal_per_mol": 1.33}

**NCOC(=O)CO**

{"conformer": "1", "shape": "H8-N1-C2-O3 62°; N1-C2-O3-C4 -178°; C2-O3-C4-O5 1°; O3-C4-C6-O7 -179°; C4-C6-O7-H14 -1°; hydrogen bond O7-H···O5 2.07 Å", "delta_e_kcal_per_mol": 0.00}
{"conformer": "2", "shape": "H8-N1-C2-O3 -98°; N1-C2-O3-C4 70°; C2-O3-C4-O5 3°; O3-C4-C6-O7 -177°; C4-C6-O7-H14 -5°; hydrogen bond O7-H···O5 2.07 Å", "delta_e_kcal_per_mol": 1.36}
{"conformer": "3", "shape": "H8-N1-C2-O3 62°; N1-C2-O3-C4 180°; C2-O3-C4-O5 1°; O3-C4-C6-O7 21°; C4-C6-O7-H14 -35°", "delta_e_kcal_per_mol": 2.64}
{"conformer": "4", "shape": "H8-N1-C2-O3 -115°; N1-C2-O3-C4 179°; C2-O3-C4-O5 0°; O3-C4-C6-O7 178°; C4-C6-O7-H14 2°; hydrogen bond O7-H···O5 2.07 Å", "delta_e_kcal_per_mol": 3.28}